Computed electron affinities of radicals (gas phase, 298.15 K, machine-learned potential, ±0.02 eV)

radical: anion | electron affinity (eV)
- O=[N+]([O-])CS(=O)(=O)[N]CF: O=[N+]([O-])CS(=O)(=O)[N-]CF | 4.238
- N#C[N]CC(=O)O: N#C[N-]CC(=O)O | 3.490
- N#CN[CH]C(=O)O: N#CN[CH-]C(=O)O | 2.014
- N#CNCC([O])=O: N#CNCC(=O)[O-] | 4.434
- NCOC(=O)[C](O)F: NCOC(=O)[C-](O)F | 1.288
- NCOC(=O)C([O])F: NCOC(=O)C([O-])F | 3.326